Heats of reaction, computed (gas phase, 298.15 K, ±0.7 kcal/mol)

| reaction | type | reaction enthalpy (kcal/mol) | Gibbs energy of reaction (kcal/mol) |
| --- | --- | --- | --- |
| C=CC(OC=CN)C(F)F + ClCl -> C=CC(Cl)(OC=CN)C(F)F + Cl | chlorination of a saturated carbon | -30.0 | -29.0 |
| C=CC(OC=CN)C(F)F + C -> C=CCOC=CN + CC(F)F | exchange of groups with methane | 2.0 | -0.2 |
| C=CC(OC=CN)C(F)F + BrBr -> NC=COC(C(F)F)C(Br)CBr | addition of bromine to the C=C bond | -26.3 | -14.6 |
| C=CC(OC=CN)C(F)F + BrBr -> C=CC(OC(Br)C(N)Br)C(F)F | addition of bromine to the C=C bond | -27.8 | -16.1 |
| Nc1c[nH]c(-c2ccccc2)n1 + O[N+](=O)[O-] -> Nc1nc(-c2ccccc2)[nH]c1[N+](=O)[O-] + O | nitration of the aromatic ring with nitric acid | -36.2 | -34.3 |
| Nc1c[nH]c(-c2ccccc2)n1 + ClCl -> Nc1nc(-c2ccccc2)[nH]c1Cl + Cl | chlorination of the aromatic ring | -26.8 | -26.4 |
| Nc1c[nH]c(-c2ccccc2)n1 + O[N+](=O)[O-] -> Nc1c[nH]c(-c2ccc([N+](=O)[O-])cc2)n1 + O | nitration of the aromatic ring with nitric acid | -30.9 | -29.5 |
| Nc1c[nH]c(-c2ccccc2)n1 + ClCl -> Nc1c[nH]c(-c2cccc(Cl)c2)n1 + Cl | chlorination of the aromatic ring | -29.4 | -28.9 |
| CS(=O)(=O)CC#CC[N+](=O)[O-] + 3 [H][H] -> CS(=O)(=O)CC#CCN + 2 O | reduction of the nitro group with hydrogen | -106.5 | -103.6 |
| CS(=O)(=O)CC#CC[N+](=O)[O-] + [H][H] -> CS(=O)(=O)CC=CC[N+](=O)[O-] | hydrogenation of the C#C bond to C=C | -43.9 | -34.6 |
| CS(=O)(=O)CC#CC[N+](=O)[O-] + ClCl -> CS(=O)(=O)C(Cl)C#CC[N+](=O)[O-] + Cl | chlorination of a saturated carbon | -22.2 | -21.5 |
| CS(=O)(=O)CC#CC[N+](=O)[O-] + C -> C#CCS(C)(=O)=O + CC[N+](=O)[O-] | exchange of groups with methane | 2.2 | 0.0 |
| C=Cc1cccc(NCC2CC2)c1 + Br -> BrCCc1cccc(NCC2CC2)c1 | addition of hydrogen bromide to the C=C bond | -15.3 | -4.5 |
| C=Cc1cccc(NCC2CC2)c1 + C -> C=C + Cc1cccc(NCC2CC2)c1 | exchange of groups with methane | 7.2 | 5.8 |
| C=Cc1cccc(NCC2CC2)c1 + O[N+](=O)[O-] -> C=Cc1cccc(NCC2CC2)c1[N+](=O)[O-] + O | nitration of the aromatic ring with nitric acid | -28.1 | -25.9 |
| C=Cc1cccc(NCC2CC2)c1 + O -> CC(O)c1cccc(NCC2CC2)c1 | addition of water to the C=C bond | -10.0 | 1.4 |
| FCCCCC(F)(F)F + ClCl -> FC(Cl)CCCC(F)(F)F + Cl | chlorination of a saturated carbon | -31.1 | -30.3 |
| FCCCCC(F)(F)F + C -> CCCCC(F)(F)F + CF | exchange of groups with methane | 5.6 | 4.3 |
| FCCCCC(F)(F)F + C -> CCCCCF + FC(F)F | exchange of groups with methane | 10.0 | 8.2 |
| FCCCCC(F)(F)F + ClCl -> FCC(Cl)CCC(F)(F)F + Cl | chlorination of a saturated carbon | -29.9 | -29.1 |
| [SiH3]CCC1CCC1 + ClCl -> [SiH3]CC(Cl)C1CCC1 + Cl | chlorination of a saturated carbon | -32.3 | -31.5 |
| [SiH3]CCC1CCC1 + ClCl -> [SiH3]CCC1CCC1Cl + Cl | chlorination of a saturated carbon | -32.8 | -32.4 |
| [SiH3]CCC1CCC1 + [H][H] -> CCCCCC[SiH3] | opening of the four-membered ring with hydrogen | -33.6 | -26.7 |
| [SiH3]CCC1CCC1 + C -> CCC1CCC1 + C[SiH3] | exchange of groups with methane | 0.2 | -0.8 |
| COC(=O)c1cn[nH]n1 + O -> CO + O=C(O)c1cn[nH]n1 | hydrolysis of the C(=O)-O bond | 5.1 | 4.0 |
| COC(=O)c1cn[nH]n1 + C -> COC=O + Cc1cn[nH]n1 | exchange of groups with methane | 5.7 | 3.1 |
| COC(=O)c1cn[nH]n1 + ClCl -> COC(=O)c1n[nH]nc1Cl + Cl | chlorination of the aromatic ring | -23.9 | -23.2 |
| COC(=O)c1cn[nH]n1 + ClCl -> O=C(OCCl)c1cn[nH]n1 + Cl | chlorination of a saturated carbon | -27.7 | -27.0 |
| CP(C)c1oc(CN)cc1C(F)(F)F + O[N+](=O)[O-] -> CP(C)c1oc(CN)c([N+](=O)[O-])c1C(F)(F)F + O | nitration of the aromatic ring with nitric acid | -23.2 | -20.8 |
| CP(C)c1oc(CN)cc1C(F)(F)F + ClCl -> CP(C)c1oc(C(N)Cl)cc1C(F)(F)F + Cl | chlorination of a saturated carbon | -32.3 | -31.4 |
| CP(C)c1oc(CN)cc1C(F)(F)F + C -> Cc1cc(CN)oc1P(C)C + FC(F)F | exchange of groups with methane | 2.9 | 0.8 |
| CP(C)c1oc(CN)cc1C(F)(F)F + C -> CN + Cc1cc(C(F)(F)F)c(P(C)C)o1 | exchange of groups with methane | 3.5 | 1.5 |